Computed geometry (isolated molecules, Å, at the energy minimum)

42
C14H25O2P
C -0.516 -1.762 1.981
H -0.147 0.888 -3.258
C 0.883 -0.522 0.079
O 2.182 1.277 0.896
P 0.252 -1.437 -1.434
O -0.623 1.592 -1.412
C 2.167 1.053 -1.535
C 1.354 0.928 -0.225
H -2.837 0.532 2.687
H -1.823 0.083 0.529
H -0.438 2.635 -3.176
H -1.008 -2.363 1.220
H 1.710 3.054 -2.213
H 1.991 1.920 -3.511
C -0.715 1.860 0.958
H -2.493 -1.811 2.910
C 0.670 -3.164 -0.956
H 0.246 -2.388 2.446
H -1.266 0.874 3.398
H 1.754 -3.269 -0.916
C -1.140 0.446 1.299
C -1.565 -1.248 2.997
H 0.570 2.924 -0.368
C 0.170 1.905 -0.278
C -1.582 -1.524 -1.388
H 0.252 -3.479 -0.001
H 3.170 1.398 -1.278
C 0.067 -0.485 1.376
H -1.870 -2.177 -2.214
H -1.573 2.513 0.789
C -1.785 0.248 2.668
H -0.141 2.269 1.793
H 1.818 -1.064 0.268
C 0.033 1.789 -2.671
H 0.731 -0.054 2.134
H 0.302 -3.830 -1.737
H 2.603 2.117 0.698
H 2.279 0.077 -2.003
H -2.007 -1.925 -0.470
C 1.530 2.025 -2.528
H -1.216 -1.371 4.021
H -1.991 -0.534 -1.578
SMILES: CP(C)[C@@H]1[C@@H]2CCC[C@H]2C[C@@H]2OCCC[C@@]21O